# Computed reaction enthalpies from bond strengths (gas phase, 298.15 K, bond dissociation enthalpies in kJ/mol, machine-learned potential, ±2 kJ/mol)

OCc1ccncc1O + OO → OCO + Oc1ccncc1O: ΔH -250.2 kJ/mol
  broken: C-C in OCc1ccncc1O 429.1, O-O in OO 209.5
  formed: C-O in OCO 412.8, C-O in Oc1ccncc1O 476.0